# Bond dissociation enthalpy by substituent, calculated (gas phase, 298.15 K, ±0.5 kcal/mol)

substituent: molecule; product; bond dissociation enthalpy (kcal/mol)
- dimethylamino: CCc1cccc(N(C)C)c1; CCc1c[c]cc(N(C)C)c1 + [H]; 112.0
- carbamoyl: CCc1cccc(C(N)=O)c1; CCc1c[c]cc(C(N)=O)c1 + [H]; 112.7
- methoxycarbonyl: CCc1cccc(C(=O)OC)c1; CCc1c[c]cc(C(=O)OC)c1 + [H]; 112.7
- fluoro: CCc1cccc(F)c1; CCc1c[c]cc(F)c1 + [H]; 112.8
- nitro: CCc1cccc([N+](=O)[O-])c1; CCc1c[c]cc([N+](=O)[O-])c1 + [H]; 113.3

- fluoro: CS(=O)(=O)c1ccc(F)[nH]1; CS(=O)(=O)C1=CC=C(F)[N]1 + [H]; 89.7
- ethynyl: C#Cc1ccc(S(C)(=O)=O)[nH]1; C#CC1=CC=C(S(C)(=O)=O)[N]1 + [H]; 94.9
- isopropyl: CC(C)c1ccc(S(C)(=O)=O)[nH]1; CC(C)C1=CC=C(S(C)(=O)=O)[N]1 + [H]; 95.0
- H: CS(=O)(=O)c1ccc[nH]1; CS(=O)(=O)C1=CC=C[N]1 + [H]; 98.2
- acetyl: CC(=O)c1ccc(S(C)(=O)=O)[nH]1; CC(=O)C1=CC=C(S(C)(=O)=O)[N]1 + [H]; 99.9

- H: COC(=O)CCF; COC(=O)C[CH]F + [H]; 100.2
- difluoromethyl: COC(=O)CC(F)C(F)F; COC(=O)C[C](F)C(F)F + [H]; 100.3
- methoxy: COC(=O)CC(F)OC; CO[C](F)CC(=O)OC + [H]; 100.4
- acetamido: COC(=O)CC(F)NC(C)=O; COC(=O)C[C](F)NC(C)=O + [H]; 100.5
- fluoro: COC(=O)CC(F)F; COC(=O)C[C](F)F + [H]; 103.0